Distorted molecules: calculated positions (Å) and forces (eV/Å, ±0.009); atoms in the order of the SMILES, hydrogens last

C=CCC(OC)(OC)C(=O)OC

Energy above the relaxed shape: 0.495 eV

atom,x (Å),y (Å),z (Å),Fx (eV/Å),Fy (eV/Å),Fz (eV/Å)
C1,1.986,1.776,-0.686,-2.368,-1.907,-0.194
C2,2.228,0.755,0.134,0.518,-0.913,0.788
C3,1.369,-0.493,0.467,1.501,1.768,-2.555
C4,0.025,-0.453,-0.187,-2.024,-1.051,1.608
O5,-0.059,-0.339,-1.548,0.134,-0.119,-0.027
C6,0.740,-1.276,-2.233,1.246,0.124,-0.309
O7,-0.571,-1.691,0.293,0.033,0.290,-0.392
C8,-1.931,-1.847,-0.069,-0.172,-0.336,-0.705
C9,-0.859,0.670,0.387,-0.246,3.131,-2.299
O10,-1.392,1.537,-0.323,0.597,-1.945,1.399
O11,-0.839,0.735,1.696,-0.145,-0.976,0.999
C12,-1.626,1.765,2.317,1.424,0.785,-1.738
H13,1.042,1.783,-1.256,0.648,0.313,0.258
H14,2.680,2.528,-0.813,1.249,1.452,-0.239
H15,3.189,0.750,0.660,-0.279,0.011,-0.080
H16,1.274,-0.578,1.502,-0.337,-0.170,1.578
H17,1.887,-1.374,0.095,0.085,-0.111,0.094
H18,0.502,-1.180,-3.289,-0.247,-0.272,0.130
H19,1.808,-1.012,-2.140,-0.270,0.051,0.003
H20,0.652,-2.295,-1.849,-0.446,0.084,-0.180
H21,-2.075,-1.780,-1.159,0.110,0.169,0.310
H22,-2.240,-2.844,0.222,0.154,-0.120,0.199
H23,-2.598,-1.138,0.418,0.085,0.233,0.104
H24,-1.568,1.620,3.353,-0.038,-0.388,1.235
H25,-2.605,1.772,1.917,-1.073,-0.182,-0.183
H26,-1.160,2.710,2.035,-0.138,0.079,0.199

CN(/C=C\C(=O)O)CC(C)(C)C

Energy above the relaxed shape: 7.462 eV

atom,x (Å),y (Å),z (Å),Fx (eV/Å),Fy (eV/Å),Fz (eV/Å)
C1,-0.989,-1.714,0.762,4.838,-5.913,-4.899
N2,-0.457,-0.522,0.986,2.472,6.741,1.037
C3,-1.313,0.575,1.350,9.233,-0.217,1.032
C4,-2.565,0.662,1.171,-5.644,0.013,-2.729
C5,-3.443,-0.030,0.078,4.968,-0.335,2.301
O6,-2.977,-0.730,-0.811,-1.349,1.064,0.227
O7,-4.697,0.171,0.347,-0.516,1.089,1.154
C8,1.027,-0.256,0.889,-1.261,6.512,1.156
C9,1.808,0.329,-0.397,-19.690,-3.907,-3.406
C10,3.039,0.408,-0.320,15.641,-1.088,1.541
C11,1.351,-0.927,-1.428,-3.530,10.399,-5.789
C12,1.080,1.606,-0.889,-2.814,-5.535,-0.087
H13,-1.861,-1.859,1.214,-3.367,-0.872,2.459
H14,-1.213,-1.920,-0.364,0.407,0.088,1.751
H15,-0.054,-2.502,1.022,-2.874,1.317,-0.298
H16,-0.578,1.443,1.879,-2.531,-2.278,-1.264
H17,-3.015,1.533,1.561,-0.705,0.661,0.552
H18,-5.094,-0.244,-0.371,-2.046,-1.189,-2.010
H19,1.225,0.690,1.645,-0.692,-2.089,-1.169
H20,1.655,-0.954,1.264,1.190,-3.106,1.219
H21,3.352,1.059,0.451,0.525,0.973,1.300
H22,3.418,-0.637,0.029,0.310,1.638,-0.857
H23,3.622,0.818,-1.194,-0.712,-0.933,0.426
H24,1.837,-0.512,-2.533,-0.997,-1.301,2.702
H25,1.725,-1.788,-1.302,2.612,-6.489,1.556
H26,0.170,-0.889,-1.794,2.992,-0.339,1.637
H27,1.404,1.906,-1.776,1.681,1.117,-3.965
H28,1.194,2.318,-0.262,1.432,4.935,4.481
H29,-0.025,1.600,-0.961,0.429,-0.959,-0.057

FC(F)(F)/C=C\C=C/Cc1ccccc1

Energy above the relaxed shape: 4.357 eV

atom,x (Å),y (Å),z (Å),Fx (eV/Å),Fy (eV/Å),Fz (eV/Å)
F1,1.923,-3.411,2.931,0.592,1.156,-0.134
C2,2.409,-2.127,2.945,4.820,-5.416,1.586
F3,3.200,-2.109,4.245,-1.682,0.336,-3.755
F4,3.363,-2.132,1.860,-2.357,0.819,2.838
C5,1.367,-1.206,3.042,2.628,4.425,5.211
C6,0.628,-0.757,2.119,-3.475,-1.546,-4.868
C7,0.364,-1.566,0.930,2.645,-2.986,-1.338
C8,-0.506,-1.497,-0.089,-1.562,3.853,1.507
C9,-1.568,-0.287,-0.081,1.416,-2.492,-0.463
C10,-1.284,0.754,-1.047,0.307,2.841,-5.997
C11,-0.082,1.477,-1.201,3.189,-3.007,7.124
C12,0.469,2.404,-2.022,-7.908,-1.300,-3.072
C13,-0.489,2.725,-3.008,-2.084,-0.220,-3.169
C14,-1.823,1.959,-3.219,4.743,0.791,4.467
C15,-2.148,1.037,-2.203,0.461,-0.175,1.055
H16,1.485,-0.444,3.913,-0.083,-1.908,-1.166
H17,-0.021,0.013,2.284,-1.297,2.165,0.569
H18,1.121,-2.453,0.868,-1.481,1.524,-0.049
H19,-0.616,-2.081,-0.972,0.494,-0.827,-0.133
H20,-1.572,0.214,0.840,-0.331,0.024,1.718
H21,-2.497,-0.794,-0.312,-0.502,0.406,0.211
H22,0.677,1.247,-0.265,-1.645,0.220,-2.077
H23,1.356,2.805,-2.043,4.566,1.907,0.527
H24,-0.279,3.490,-3.837,-0.199,-1.108,1.405
H25,-2.516,2.285,-3.909,-1.102,0.480,-1.567
H26,-3.098,0.517,-2.180,-0.157,0.038,-0.429